**Proton affinities (calculated, isolated molecules, 298.15 K, ±2 kJ/mol)**

CC(=O)OC1C=CCC=C1:

ion formed             atom  proton affinity (kJ/mol)
CC(=[OH+])OC1C=CCC=C1  O     855.9

CC(C)C1C=CC(C(N)=O)C=C1:

ion formed                   atom  proton affinity (kJ/mol)
CC(C)C1C=CC(C(N)=[OH+])C=C1  O     907.2

CC(C)C1C=CC(N(C)C)C=C1:

ion formed                  atom  proton affinity (kJ/mol)
CC(C)C1C=CC([NH+](C)C)C=C1  N     983.6

CC(C)C1C=CC(N)C=C1:

ion formed               atom  proton affinity (kJ/mol)
CC(C)C1C=CC([NH3+])C=C1  N     941.5